A relaxed molecule, calculated positions (Å). Atoms in no particular order

14
C5H6BrFO
C -0.794 1.520 0.896
H 0.459 -1.728 0.470
H -1.243 2.166 1.633
F -2.862 0.568 0.419
O 0.301 -0.288 -1.026
C -1.533 0.660 0.217
C -1.097 -0.310 -0.835
H 0.265 1.575 0.703
H -1.443 -1.313 -0.567
H -1.548 -0.044 -1.790
C 1.005 -0.991 -0.108
H 2.864 -1.433 0.776
C 2.312 -0.830 0.075
Br 3.312 0.444 -0.867

Bonds of each atom but hydrogen, with their lengths:
C1: H3 1.078, C6 1.322, H8 1.078
F4: C6 1.347
O5: C7 1.411, C11 1.354
C6: C1 1.322, F4 1.347, C7 1.496
C7: O5 1.411, C6 1.496, H9 1.094, H10 1.089
C11: H2 1.084, O5 1.354, C13 1.330
C13: C11 1.330, H12 1.077, Br14 1.874
Br14: C13 1.874

Double bonds: C1=C6, C11=C13

C11=C13 Z: O5 and Br14 on the same side

SMILES: C=C(F)CO/C=C\Br

Atoms in the order of the SMILES: C1, C6, F4, C7, O5, C11, C13, Br14